Proton affinities, computed (isolated molecules, 298.15 K, ±2 kJ/mol):

CCC(=O)NCC(C)=O

ion formed: atom | proton affinity (kJ/mol)
- CCC(=[OH+])NCC(C)=O: O | 904.1

CCC(=O)NCC(N)=O

- CCC(=[OH+])NCC(N)=O: O | 921.4

CCC(=O)NCC1CC1

- CCC(=[OH+])NCC1CC1: O | 913.0